**Enthalpies of homolysis (calculated, gas phase, 298.15 K, some bonds left out, ±0.5 kcal/mol)**

CC(=O)COC(=O)C(O)Cl

bond: radicals formed; enthalpy of homolysis (kcal/mol)
C-Cl: CC(=O)COC(=O)[CH]O + chlorine atom ([Cl]); 69.4
C-C: acetyl radical (C[C]=O) + [CH2]OC(=O)C(O)Cl; 82.2
C-C: methyl radical ([CH3]) + O=[C]COC(=O)C(O)Cl; 86.2
C-C: CC(=O)CO[C]=O + O[CH]Cl; 89.1
C-H: CC(=O)COC(=O)[C](O)Cl + hydrogen atom ([H]); 89.7
C-O: CC(=O)COC(=O)[CH]Cl + hydroxyl radical ([OH]); 90.8
C-H: CC(=O)[CH]OC(=O)C(O)Cl + hydrogen atom ([H]); 91.4
C-H: [CH2]C(=O)COC(=O)C(O)Cl + hydrogen atom ([H]); 96.8
C-O: CC(=O)C[O] + O=[C]C(O)Cl; 101.3
O-H: CC(=O)COC(=O)C([O])Cl + hydrogen atom ([H]); 111.0

CC(=O)COC(=O)C(O)N(C)C

C-N: CC(=O)COC(=O)[CH]O + C[N]C; 68.1
C-O: CC(=O)COC(=O)[CH]N(C)C + hydroxyl radical ([OH]); 80.3
C-N: C[N]C(O)C(=O)OCC(C)=O + methyl radical ([CH3]); 80.6
C-H: CC(=O)COC(=O)[C](O)N(C)C + hydrogen atom ([H]); 80.9
C-C: acetyl radical (C[C]=O) + [CH2]OC(=O)C(O)N(C)C; 81.7
C-C: methyl radical ([CH3]) + CN(C)C(O)C(=O)OC[C]=O; 85.8
C-C: CC(=O)CO[C]=O + CN(C)[CH]O; 88.5
C-H: [CH2]N(C)C(O)C(=O)OCC(C)=O + hydrogen atom ([H]); 94.0
C-H: CC(=O)[CH]OC(=O)C(O)N(C)C + hydrogen atom ([H]); 94.1
C-H: [CH2]C(=O)COC(=O)C(O)N(C)C + hydrogen atom ([H]); 95.5
C-O: CC(=O)C[O] + CN(C)C(O)[C]=O; 99.7
O-H: CC(=O)COC(=O)C([O])N(C)C + hydrogen atom ([H]); 108.6

CC(=O)COC(=O)C(O)OC(C)=O

C-O: CC(=O)COC(=O)[CH]O + CC([O])=O; 76.3
C-O: [CH2]C(C)=O + CC(=O)OC(O)C([O])=O; 83.5
C-C: methyl radical ([CH3]) + CC(=O)OC(O)C(=O)OC[C]=O; 86.1
C-H: CC(=O)COC(=O)[C](O)OC(C)=O + hydrogen atom ([H]); 88.5
C-C: CC(=O)CO[C]=O + CC(=O)O[CH]O; 89.2
C-H: CC(=O)[CH]OC(=O)C(O)OC(C)=O + hydrogen atom ([H]); 91.3
C-O: CC(=O)COC(=O)[CH]OC(C)=O + hydroxyl radical ([OH]); 92.5
C-C: CC(=O)COC(=O)C(O)O[C]=O + methyl radical ([CH3]); 94.5
C-H: [CH2]C(=O)COC(=O)C(O)OC(C)=O + hydrogen atom ([H]); 95.9
C-H: [CH2]C(=O)OC(O)C(=O)OCC(C)=O + hydrogen atom ([H]); 98.3
C-O: CC(=O)COC(=O)C([O])O + acetyl radical (C[C]=O); 98.7
C-O: CC(=O)C[O] + CC(=O)OC(O)[C]=O; 99.5
O-H: CC(=O)COC(=O)C([O])OC(C)=O + hydrogen atom ([H]); 108.0